# Conformers, computed (isolated molecules, atoms numbered as in the SMILES, hydrogens last, ±0.1 kcal/mol)

## C[Si](C)(C)[C@H]1CC[C@@H]([C@H](B(O)O)c2nnsn2)[C@H](F)C1

conformer: shape | relative energy (kcal/mol)
- 1: C1-Si2-C5-C6 179°; C7-C8-C9-B10 -58°; C8-C9-B10-O11 -79°; C9-B10-O11-H37 -6°; C9-B10-O12-H38 2°; Si2 on C5 equatorial; C9 on C8 axial; F19 on C18 axial; hydrogen bond O11-H···N17 2.14 Å | 0.00
- 2: C1-Si2-C5-C6 -71°; C7-C8-C9-B10 -178°; C8-C9-B10-O11 -106°; C9-B10-O11-H37 3°; C9-B10-O12-H38 -176°; hydrogen bond O11-H···N14 2.03 Å | 0.72
- 3: C1-Si2-C5-C6 -54°; C7-C8-C9-B10 69°; C8-C9-B10-O11 -103°; C9-B10-O11-H37 -3°; C9-B10-O12-H38 -1°; hydrogen bond O11-H···N14 1.96 Å | 2.09
- 4: C1-Si2-C5-C6 -72°; C7-C8-C9-B10 -179°; C8-C9-B10-O11 -104°; C9-B10-O11-H37 5°; C9-B10-O12-H38 -1°; hydrogen bond O11-H···N14 2.04 Å | 4.19
- 5: C1-Si2-C5-C6 -69°; C7-C8-C9-B10 176°; C8-C9-B10-O11 78°; C9-B10-O11-H37 -174°; C9-B10-O12-H38 176° | 6.01

## N/N=C/C=C/c1ccccc1

- 1: H12-N1-N2-C3 -154°; N2-C3-C4-C5 -179°; C4-C5-C6-C7 -179° | 0.00
- 2: H12-N1-N2-C3 -27°; N2-C3-C4-C5 14°; C4-C5-C6-C7 -166° | 3.12